## Reaction thermochemistry, computed (isolated molecules, 298.15 K, from a machine-learned potential, ±0.8 kcal/mol)

reaction	reaction enthalpy (kcal/mol)	Gibbs energy of reaction (kcal/mol)
CS(=O)(=O)CNc1cc(C2CC2)ccc1Cl + hydrogen chloride (Cl) ⇌ CS(=O)(=O)CNc1cccc(C2CC2)c1 + chlorine (ClCl)	30.5	29.7
CS(=O)(=O)C(Cl)Nc1cccc(C2CC2)c1 + hydrogen chloride (Cl) ⇌ CS(=O)(=O)CNc1cccc(C2CC2)c1 + chlorine (ClCl)	28.1	27.5
CS(=O)(=O)CNc1cc(N)cc(Cl)c1 + hydrogen chloride (Cl) ⇌ CS(=O)(=O)CNc1cccc(N)c1 + chlorine (ClCl)	29.6	28.9
CS(=O)(=O)C(Cl)Nc1cccc(N)c1 + hydrogen chloride (Cl) ⇌ CS(=O)(=O)CNc1cccc(N)c1 + chlorine (ClCl)	27.1	26.6
CS(=O)(=O)CNc1cc(O)cc([N+](=O)[O-])c1 + water (O) ⇌ CS(=O)(=O)CNc1cccc(O)c1 + nitric acid (O[N+](=O)[O-])	29.5	27.8
CS(=O)(=O)C(Cl)Nc1cccc(O)c1 + hydrogen chloride (Cl) ⇌ CS(=O)(=O)CNc1cccc(O)c1 + chlorine (ClCl)	27.4	26.8
CS(=O)(=O)CNc1cccc(S)c1[N+](=O)[O-] + water (O) ⇌ CS(=O)(=O)CNc1cccc(S)c1 + nitric acid (O[N+](=O)[O-])	25.5	23.3
O=S(=O)(CCl)CNc1cccc(S)c1 + hydrogen chloride (Cl) ⇌ CS(=O)(=O)CNc1cccc(S)c1 + chlorine (ClCl)	23.6	22.4
O=S(=O)(CCl)c1cccc(NCBr)c1 + hydrogen chloride (Cl) ⇌ CS(=O)(=O)c1cccc(NCBr)c1 + chlorine (ClCl)	23.2	22.3
CS(=O)(=O)c1cccc(NCCl)c1 + hydrogen bromide (Br) ⇌ CS(=O)(=O)c1cccc(NCBr)c1 + hydrogen chloride (Cl)	-2.6	-2.3
N#CCNc1cccc(S(=O)(=O)CCl)c1 + hydrogen chloride (Cl) ⇌ CS(=O)(=O)c1cccc(NCC#N)c1 + chlorine (ClCl)	23.0	22.2
hydrogen cyanide (C#N) + CCNc1cccc(S(C)(=O)=O)c1 ⇌ CS(=O)(=O)c1cccc(NCC#N)c1 + methane (C)	-5.5	-4.7
CC(F)(F)F + CNc1cccc(S(C)(=O)=O)c1 ⇌ CS(=O)(=O)c1cccc(NCC(F)(F)F)c1 + methane (C)	0.1	2.1
CCNc1cccc(S(C)(=O)=O)c1 + fluoroform (FC(F)F) ⇌ CS(=O)(=O)c1cccc(NCC(F)(F)F)c1 + methane (C)	-6.3	-4.0
O=S(=O)(CCl)c1cccc(NCCO)c1 + hydrogen chloride (Cl) ⇌ CS(=O)(=O)c1cccc(NCCO)c1 + chlorine (ClCl)	23.0	22.2
CS(=O)(=O)c1cc(NCCO)ccc1Cl + hydrogen chloride (Cl) ⇌ CS(=O)(=O)c1cccc(NCCO)c1 + chlorine (ClCl)	25.2	24.4